A relaxed molecule, calculated positions (Å). Atoms in no particular order

atom x y z
H1 0.471 0.694 1.118
C2 2.034 -0.081 -0.182
C3 -0.485 -1.493 2.036
H4 2.159 -0.921 -0.868
H5 2.821 -0.172 0.569
H6 -0.329 -2.390 2.626
C7 0.688 -0.171 0.489
H8 -1.385 -1.607 1.433
O9 -1.685 1.119 0.630
H10 -2.538 -0.499 -1.856
C11 -1.410 0.543 -0.388
H12 3.190 1.264 -1.501
H13 -1.656 0.892 -2.469
O14 0.666 -1.348 1.216
H15 -0.605 -0.630 2.692
H16 -3.121 1.143 -1.486
O17 1.472 2.129 -0.932
O18 -0.291 -0.202 -0.561
C19 -2.244 0.524 -1.632
C20 2.246 1.203 -0.932

Bonds of each atom but hydrogen, with their lengths:
C2: H4 1.092, H5 1.092, C7 1.507, C20 1.502
C3: H6 1.085, H8 1.089, O14 1.421, H15 1.091
C7: H1 1.091, C2 1.507, O14 1.384, O18 1.436
O9: C11 1.202
C11: O9 1.202, O18 1.355, C19 1.498
O14: C3 1.421, C7 1.384
O17: C20 1.207
O18: C7 1.436, C11 1.355
C19: H10 1.088, C11 1.498, H13 1.087, H16 1.083
C20: C2 1.502, H12 1.104, O17 1.207

Double bonds: O9=C11, O17=C20

C7 [C@@H]: H1, C2, O18 clockwise seen from O14

SMILES: CO[C@@H](CC=O)OC(C)=O

Atoms in the order of the SMILES: C3, O14, C7, C2, C20, O17, O18, C11, C19, O9